A relaxed molecule: calculated positions (Å); atoms in the order of the SMILES, hydrogens last

COOCC(=O)OCC(N)=O

Double bonds: C5=O6, C9=O11

20
COOCC(=O)OCC(N)=O
C -2.784 -0.893 -0.715
O -1.421 -0.561 -0.517
O -1.065 0.311 -1.625
C -0.803 1.561 -1.038
C 0.353 1.557 -0.057
O 0.458 2.368 0.822
O 1.220 0.572 -0.322
C 2.289 0.376 0.611
C 2.204 -0.988 1.270
N 1.105 -1.717 0.991
O 3.101 -1.346 2.008
H -3.411 -0.003 -0.666
H -3.029 -1.564 0.106
H -2.919 -1.400 -1.668
H -1.675 1.956 -0.517
H -0.554 2.217 -1.873
H 3.225 0.434 0.064
H 2.266 1.144 1.379
H 1.035 -2.629 1.404
H 0.405 -1.398 0.343